Conformers (computed, gas phase, atoms numbered as in the SMILES, hydrogens last, ±0.1 kcal/mol):

CN(c1ccnc(N)c1)[C@H]1C[C@H]2CCC[C@@H](CO)[C@@H]2N1:

conformer	shape	ΔE (kcal/mol)
1	C1-N2-C3-C4 169°; N6-C7-N8-H26 152°; C1-N2-C10-C11 -81°; C15-C16-C17-O18 -177°; C16-C17-O18-H42 -58°; C11 on C12 equatorial; C17 on C16 equatorial; N20 on C19 equatorial; hydrogen bond O18-H···N20 2.12 Å	0.00
2	C1-N2-C3-C4 -168°; N6-C7-N8-H26 18°; C1-N2-C10-C11 -43°; C15-C16-C17-O18 -168°; C16-C17-O18-H42 -30°; C11 on C12 equatorial; C17 on C16 equatorial; N20 on C19 equatorial; hydrogen bond O18-H···N20 2.08 Å	1.52
3	C1-N2-C3-C4 -170°; N6-C7-N8-H26 18°; C1-N2-C10-C11 -46°; C15-C16-C17-O18 -169°; C16-C17-O18-H42 -26°; C11 on C12 equatorial; C17 on C16 equatorial; N20 on C19 equatorial; hydrogen bond O18-H···N20 2.10 Å	1.53
4	C1-N2-C3-C4 168°; N6-C7-N8-H26 -152°; C1-N2-C10-C11 -71°; C15-C16-C17-O18 68°; C16-C17-O18-H42 -70°; C11 on C12 equatorial; C17 on C16 equatorial; N20 on C19 equatorial	2.72
5	C1-N2-C3-C4 -17°; N6-C7-N8-H26 -18°; C1-N2-C10-C11 -76°; C15-C16-C17-O18 178°; C16-C17-O18-H42 174°; C11 on C12 equatorial; C17 on C16 equatorial; N20 on C19 equatorial; hydrogen bond N20-H···O18 2.28 Å	2.80

CC(=O)[C@H](O)C(=O)OCc1ccccc1:

conformer	shape	ΔE (kcal/mol)
1	C1-C2-C4-O5 176°; C2-C4-O5-H20 -2°; C2-C4-C6-O7 -99°; C4-C6-O8-C9 -168°; C6-O8-C9-C10 78°; hydrogen bond O5-H···O3 1.98 Å	0.00
2	C1-C2-C4-O5 -179°; C2-C4-O5-H20 -8°; C2-C4-C6-O7 85°; C4-C6-O8-C9 169°; C6-O8-C9-C10 -84°; hydrogen bond O5-H···O3 1.98 Å	0.17
3	C1-C2-C4-O5 45°; C2-C4-O5-H20 -115°; C2-C4-C6-O7 115°; C4-C6-O8-C9 167°; C6-O8-C9-C10 -76°; hydrogen bond O5-H···O7 2.03 Å	0.65
4	C1-C2-C4-O5 -167°; C2-C4-O5-H20 -15°; C2-C4-C6-O7 -75°; C4-C6-O8-C9 179°; C6-O8-C9-C10 -79°; hydrogen bond O5-H···O3 2.00 Å	1.20
5	C1-C2-C4-O5 25°; C2-C4-O5-H20 -114°; C2-C4-C6-O7 112°; C4-C6-O8-C9 174°; C6-O8-C9-C10 -168°; hydrogen bond O5-H···O7 2.04 Å	1.63

C[C@H]1CS[C@H]2CC[C@H](NC[C@H]3CCCc4cscc43)CC[C@@H]2C1:

conformer	shape	ΔE (kcal/mol)
1	C7-C8-N9-C10 167°; C8-N9-C10-C11 -172°; N9-C10-C11-C12 165°; C1 on C2 axial; C6 on C5 equatorial; C21 on C22 equatorial	0.00
2	C7-C8-N9-C10 166°; C8-N9-C10-C11 112°; N9-C10-C11-C12 62°; C1 on C2 axial; C6 on C5 equatorial; C21 on C22 equatorial	1.21
3	C7-C8-N9-C10 170°; C8-N9-C10-C11 -53°; N9-C10-C11-C12 175°; C1 on C2 axial; C6 on C5 equatorial; C21 on C22 equatorial	2.59
4	C7-C8-N9-C10 69°; C8-N9-C10-C11 173°; N9-C10-C11-C12 59°; C1 on C2 axial; C6 on C5 equatorial; C21 on C22 equatorial	3.17
5	C7-C8-N9-C10 71°; C8-N9-C10-C11 82°; N9-C10-C11-C12 59°; C1 on C2 axial; C6 on C5 equatorial; C21 on C22 equatorial	3.79

O=C(O)[C@@H]1CC[C@@H](c2ccncc2)CC1:

conformer	shape	ΔE (kcal/mol)
1	O1-C2-O3-H16 1°; O1-C2-C4-C5 16°; C6-C7-C8-C9 62°; C2 on C4 equatorial; C8 on C7 equatorial	0.00
2	O1-C2-O3-H16 0°; O1-C2-C4-C5 -118°; C6-C7-C8-C9 62°; C2 on C4 equatorial; C8 on C7 equatorial	0.67
3	O1-C2-O3-H16 -179°; O1-C2-C4-C5 19°; C6-C7-C8-C9 -119°; C2 on C4 equatorial; C8 on C7 equatorial	5.17
4	O1-C2-O3-H16 0°; O1-C2-C4-C5 8°; C6-C7-C8-C9 60°	5.76
5	O1-C2-O3-H16 -180°; O1-C2-C4-C5 -117°; C6-C7-C8-C9 -118°; C2 on C4 equatorial; C8 on C7 equatorial	6.14